**Conformers (calculated, isolated molecules, atoms numbered as in the SMILES, hydrogens last, machine-learned potential, ±0.4 kJ/mol)**

**C/C(=C/Cl)S(C)(=O)=O**

| conformer | shape | relative energy (kJ/mol) |
| --- | --- | --- |
| 1 | C1-C2-S5-C6 114° | 0.00 |
| 2 | C1-C2-S5-C6 0° | 15.05 |

**C=C(/C=C\[Si](C)(C)C)c1ccc(C#N)cc1**

| conformer | shape | relative energy (kJ/mol) |
| --- | --- | --- |
| 1 | C1-C2-C3-C4 -58°; C3-C4-Si5-C6 -38°; C1-C2-C9-C10 -31° | 0.00 |
| 2 | C1-C2-C3-C4 -57°; C3-C4-Si5-C6 -41°; C1-C2-C9-C10 149° | 0.08 |
| 3 | C1-C2-C3-C4 155°; C3-C4-Si5-C6 -19°; C1-C2-C9-C10 -42° | 1.48 |
| 4 | C1-C2-C3-C4 -135°; C3-C4-Si5-C6 41°; C1-C2-C9-C10 41° | 3.72 |
| 5 | C1-C2-C3-C4 -133°; C3-C4-Si5-C6 37°; C1-C2-C9-C10 -138° | 3.77 |

**NC[C@@H]1N[C@@H](CCO)C[C@H](C(=O)O)N1**

| conformer | shape | relative energy (kJ/mol) |
| --- | --- | --- |
| 1 | H15-N1-C2-C3 -45°; N1-C2-C3-N4 63°; N4-C5-C6-C7 -68°; C5-C6-C7-O8 68°; C6-C7-O8-H26 176°; C2 on C3 equatorial; C6 on C5 axial; C11 on C10 equatorial; hydrogen bond N4-H···O8 2.16 Å; hydrogen bond O13-H···N14 1.98 Å | 0.00 |
| 2 | H15-N1-C2-C3 -66°; N1-C2-C3-N4 -65°; N4-C5-C6-C7 48°; C5-C6-C7-O8 65°; C6-C7-O8-H26 71°; hydrogen bond O13-H···N14 1.87 Å | 7.65 |
| 3 | H15-N1-C2-C3 -179°; N1-C2-C3-N4 -173°; N4-C5-C6-C7 -61°; C5-C6-C7-O8 -176°; C6-C7-O8-H26 -179°; C2 on C3 equatorial; C6 on C5 axial; C11 on C10 equatorial; hydrogen bond O13-H···N14 1.99 Å | 10.18 |
| 4 | H15-N1-C2-C3 -49°; N1-C2-C3-N4 -176°; N4-C5-C6-C7 -172°; C5-C6-C7-O8 170°; C6-C7-O8-H26 176°; C2 on C3 equatorial; C6 on C5 axial; C11 on C10 equatorial | 13.38 |
| 5 | H15-N1-C2-C3 -78°; N1-C2-C3-N4 61°; N4-C5-C6-C7 -65°; C5-C6-C7-O8 -175°; C6-C7-O8-H26 -67°; hydrogen bond O13-H···N14 1.97 Å | 13.82 |

**NC[C@@H]1N[C@H](CCO)C[C@@H](C(=O)O)N1**

| conformer | shape | relative energy (kJ/mol) |
| --- | --- | --- |
| 1 | H15-N1-C2-C3 -62°; N1-C2-C3-N4 -65°; N4-C5-C6-C7 64°; C5-C6-C7-O8 -66°; C6-C7-O8-H26 44°; C2 on C3 equatorial; C6 on C5 equatorial; C11 on C10 axial; hydrogen bond O8-H···N4 1.97 Å | 0.00 |
| 2 | H15-N1-C2-C3 -81°; N1-C2-C3-N4 -64°; N4-C5-C6-C7 -64°; C5-C6-C7-O8 62°; C6-C7-O8-H26 -42°; C2 on C3 equatorial; C6 on C5 equatorial; C11 on C10 axial; hydrogen bond O8-H···N4 1.99 Å | 5.26 |
| 3 | H15-N1-C2-C3 71°; N1-C2-C3-N4 -179°; N4-C5-C6-C7 67°; C5-C6-C7-O8 65°; C6-C7-O8-H26 67°; C2 on C3 equatorial; C6 on C5 equatorial; C11 on C10 axial | 11.13 |
| 4 | H15-N1-C2-C3 49°; N1-C2-C3-N4 59°; N4-C5-C6-C7 -65°; C5-C6-C7-O8 60°; C6-C7-O8-H26 -40°; C2 on C3 equatorial; C6 on C5 equatorial; C11 on C10 axial; hydrogen bond O8-H···N4 1.98 Å | 12.38 |
| 5 | H15-N1-C2-C3 58°; N1-C2-C3-N4 59°; N4-C5-C6-C7 70°; C5-C6-C7-O8 -65°; C6-C7-O8-H26 -62°; C2 on C3 equatorial; C6 on C5 equatorial; C11 on C10 axial; hydrogen bond N4-H···O8 2.18 Å | 17.71 |

**NC[C@@H]1N[C@H](CCO)C[C@H](C(=O)O)N1**

| conformer | shape | relative energy (kJ/mol) |
| --- | --- | --- |
| 1 | H15-N1-C2-C3 68°; N1-C2-C3-N4 57°; N4-C5-C6-C7 64°; C5-C6-C7-O8 -67°; C6-C7-O8-H26 45°; C2 on C3 equatorial; C6 on C5 equatorial; C11 on C10 equatorial; hydrogen bond O8-H···N4 1.99 Å | 0.00 |
| 2 | H15-N1-C2-C3 -50°; N1-C2-C3-N4 -174°; N4-C5-C6-C7 -63°; C5-C6-C7-O8 63°; C6-C7-O8-H26 -46°; C2 on C3 equatorial; C6 on C5 equatorial; C11 on C10 equatorial; hydrogen bond O8-H···N4 2.02 Å | 5.44 |
| 3 | H15-N1-C2-C3 -88°; N1-C2-C3-N4 63°; N4-C5-C6-C7 -68°; C5-C6-C7-O8 62°; C6-C7-O8-H26 61°; C2 on C3 equatorial; C6 on C5 equatorial; C11 on C10 equatorial; hydrogen bond N4-H···O8 2.19 Å; hydrogen bond O13-H···N14 1.98 Å | 9.78 |
| 4 | H15-N1-C2-C3 -142°; N1-C2-C3-N4 66°; N4-C5-C6-C7 178°; C5-C6-C7-O8 -57°; C6-C7-O8-H26 179°; C2 on C3 equatorial; C6 on C5 equatorial; C11 on C10 equatorial; hydrogen bond O13-H···N14 1.98 Å | 10.83 |
| 5 | H15-N1-C2-C3 164°; N1-C2-C3-N4 -61°; N4-C5-C6-C7 63°; C5-C6-C7-O8 173°; C6-C7-O8-H26 175°; C2 on C3 equatorial; C6 on C5 equatorial; C11 on C10 equatorial | 13.46 |

**CP(C)N(N)[C@@H]1COCN1**

| conformer | shape | relative energy (kJ/mol) |
| --- | --- | --- |
| 1 | C1-P2-N4-N5 -41°; P2-N4-N5-H17 96°; P2-N4-C6-C7 50° | 0.00 |
| 2 | C1-P2-N4-N5 -56°; P2-N4-N5-H17 -35°; P2-N4-C6-C7 -152° | 3.71 |
| 3 | C1-P2-N4-N5 -59°; P2-N4-N5-H17 156°; P2-N4-C6-C7 -41° | 6.41 |
| 4 | C1-P2-N4-N5 47°; P2-N4-N5-H17 135°; P2-N4-C6-C7 -163° | 7.59 |
| 5 | C1-P2-N4-N5 105°; P2-N4-N5-H17 -37°; P2-N4-C6-C7 -149° | 9.79 |